Computed conformers (gas phase, atoms numbered as in the SMILES, hydrogens last, from a machine-learned potential, ±0.4 kJ/mol)

O=Cc1nc(S)c[nH]1:

conformer: shape | relative energy (kJ/mol)
- 1: O1-C2-C3-N4 -180°; N4-C5-S6-H10 -4° | 0.00
- 2: O1-C2-C3-N4 180°; N4-C5-S6-H10 180° | 3.26
- 3: O1-C2-C3-N4 0°; N4-C5-S6-H10 1° | 25.85
- 4: O1-C2-C3-N4 -1°; N4-C5-S6-H10 180° | 30.28

O=Cc1ncc[nH]1:

conformer: shape; relative energy (kJ/mol)
- 1: O1-C2-C3-N4 180°; 0.00
- 2: O1-C2-C3-N4 0°; 27.87